Reaction thermochemistry (computed, isolated molecules, 298.15 K, machine-learned potential, ±3 kJ/mol):

reaction: reaction enthalpy (kJ/mol); ΔG (kJ/mol)
OCc1ccncc1C(F)(F)F + ClCl -> OCc1cc(Cl)ncc1C(F)(F)F + Cl: -127; -125
OCc1ccncc1C(F)(F)F + ClCl -> OCc1ccnc(Cl)c1C(F)(F)F + Cl: -105; -100
OCc1ccncc1C(F)(F)F + O[N+](=O)[O-] -> O=[N+]([O-])c1nccc(CO)c1C(F)(F)F + O: -88; -81
OCc1ccncc1C(F)(F)F + ClCl -> OC(Cl)c1ccncc1C(F)(F)F + Cl: -129; -125
OCc1ccncc1C(F)(F)F -> O=Cc1ccncc1C(F)(F)F + [H][H]: 77; 42
OCc1ccncc1C(F)(F)F + C -> CO + Cc1ccncc1C(F)(F)F: 15; 6
OCc1ccncc1C(F)(F)F + C -> Cc1cnccc1CO + FC(F)F: 14; 6
OCc1ccncc1C(F)(F)F + O[N+](=O)[O-] -> O=[N+]([O-])c1cncc(C(F)(F)F)c1CO + O: -100; -90